## Tautomeric equilibria, calculated (isolated molecules, 298.15 K, machine-learned potential, ±0.4 kcal/mol)

tautomer A	tautomer B	ΔH (A to B) (kcal/mol)	ΔG (A to B) (kcal/mol)
O=CC1CC2CCCSC2CCO1	OC=C1CC2CCCSC2CCO1	3.0	3.2
O=CC1CC2SCOC12	OC=C1CC2SCOC12	7.5	7.5
O=CC1CCC(Cl)N1	OC=C1CCC(Cl)N1	8.8	8.6